Conformers (computed, isolated molecules, atoms numbered as in the SMILES, hydrogens last, from a machine-learned potential, ±0.4 kJ/mol)

**O=C(O[C@@H]1CC[C@@H]2CC[C@H]3CCCC[C@@]32C1)c1cccc(Br)c1**

conformer: shape | relative energy (kJ/mol)
1: O1-C2-O3-C4 2°; C2-O3-C4-C5 -81°; O1-C2-C17-C18 1° | 0.0
2: O1-C2-O3-C4 1°; C2-O3-C4-C5 -80°; O1-C2-C17-C18 3° | 0.0
3: O1-C2-O3-C4 1°; C2-O3-C4-C5 -159°; O1-C2-C17-C18 2° | 8.7
4: O1-C2-O3-C4 2°; C2-O3-C4-C5 -158°; O1-C2-C17-C18 -177° | 9.4
5: O1-C2-O3-C4 -1°; C2-O3-C4-C5 -81°; O1-C2-C17-C18 -179° | 10.5

**O=C(O[C@@H]1CC[C@@H]2CC[C@H]3CCCC[C@]32C1)c1cccc(Br)c1**

1: O1-C2-O3-C4 -1°; C2-O3-C4-C5 -158°; O1-C2-C17-C18 -1° | 0.0
2: O1-C2-O3-C4 0°; C2-O3-C4-C5 -77°; O1-C2-C17-C18 -2° | 1.9
3: O1-C2-O3-C4 0°; C2-O3-C4-C5 -76°; O1-C2-C17-C18 -180° | 2.4
4: O1-C2-O3-C4 1°; C2-O3-C4-C5 -116°; O1-C2-C17-C18 0° | 5.1
5: O1-C2-O3-C4 1°; C2-O3-C4-C5 -158°; O1-C2-C17-C18 -178° | 7.3